Calculated reaction enthalpies from bond strengths (isolated molecules, 298.15 K, bond dissociation enthalpies in kcal/mol, ±0.6 kcal/mol)

CC(C)(C)CC(=O)C=CCS(C)(=O)=O + hydrogen, [H][H] → C=CCS(C)(=O)=O + CC(C)(C)CC=O: ΔH -0.4 kcal/mol
  broken: C-C in CC(C)(C)CC(=O)C=CCS(C)(=O)=O 95.1, H-H in hydrogen, [H][H] 104.1
  formed: C-H in C=CCS(C)(=O)=O 111.5, C-H in CC(C)(C)CC=O 88.1

CC(C)(C)CC=CC(=O)CBr + water, O → tert-butanol, CC(C)(C)O + CC=CC(=O)CBr: ΔH 7.9 kcal/mol
  broken: C-C in CC(C)(C)CC=CC(=O)CBr 70.0, O-H in water, O 118.6
  formed: C-O in tert-butanol, CC(C)(C)O 96.1, C-H in CC=CC(=O)CBr 84.6